# Computed tautomers (gas phase, 298.15 K, ±0.3 kcal/mol)

| tautomer A | tautomer B | ΔH (A to B) (kcal/mol) | ΔG (A to B) (kcal/mol) |
| --- | --- | --- | --- |
| OCC1=C(O)OCC1 | O=C1OCCC1CO | -25.1 | -24.0 |
| OC1=CCOC1O | O=C1OCCC1O | -22.3 | -21.9 |
| OC1=C(O)OCC1 | O=C1OCCC1O | -27.5 | -26.8 |
| O=C1CCOC1O | O=C1OCCC1O | -13.9 | -13.5 |